Computed isomers (isolated molecules, 298.15 K)

C5H12N2 (±0.17 kcal/mol)

isomer	relative enthalpy (kcal/mol)
CC/C(CN)=N\C	0.0
CC/C(CN)=N/C	2.2

C7H8N2O (±0.2 kcal/mol)

isomer	relative enthalpy (kcal/mol)
C=C(/C=C/CC#N)C(N)=O	0.0
C=C(/C=C\CC#N)C(N)=O	2.7

C19H25N (±0.3 kcal/mol)

isomer	relative enthalpy (kcal/mol)
C(=C/[C@]12CCCN[C@@]13CC[C@H]3CCC2)/c1ccccc1	0.0
C(=C\[C@]12CCCN[C@]13CC[C@H]3CCC2)/c1ccccc1	0.5
C(=C/[C@]12CCCN[C@]13CC[C@H]3CCC2)/c1ccccc1	5.4

C10H9N5O4S (±0.9 kcal/mol)

isomer	relative enthalpy (kcal/mol)
NS(=O)(=O)c1coc(COc2cncc3cn[nH]c23)n1	0.0
CCOc1nnsc1C(=O)Oc1cnnc(C(N)=O)c1	0.2
O=C(c1ccccc1[N+](=O)[O-])N(CCO)c1nnsn1	42.8
Nc1c(/C=N/O/C=N\O)csc1C(=O)Oc1cc[nH]n1	44.7
CC(C)c1nc(C#C[N+](=O)[O-])c(C#N)c(S(N)(=O)=O)n1	97.9

C10H13N3O2 (±0.2 kcal/mol)

isomer	relative enthalpy (kcal/mol)
O/N=C\N1CCO[C@H]1Nc1ccccc1	0.0
O/N=C/N1CCO[C@H]1Nc1ccccc1	0.0

C6H12O2 (±0.18 kcal/mol)

isomer	relative enthalpy (kcal/mol)
COC/C=C(\C)OC	0.0
COC/C=C(/C)OC	2.8

C15H23FO4 (±0.3 kcal/mol)

isomer	relative enthalpy (kcal/mol)
O=C(O[C@H]1CC[C@H]2CCCC[C@@H]21)[C@H]1CCO[C@H](F)[C@@H]1O	0.0
O=C(O[C@H]1CC[C@H]2CCCC[C@H]21)[C@H]1CCO[C@H](F)[C@@H]1O	1.5
O=C(O[C@H]1CC[C@H]2CCCC[C@H]21)[C@@H]1CCO[C@@H](F)[C@H]1O	2.8
O=C(O[C@H]1CC[C@H]2CCCC[C@@H]21)[C@@H]1CCO[C@H](F)[C@H]1O	3.3

C11H15NO (±0.2 kcal/mol)

isomer	relative enthalpy (kcal/mol)
C(=C\C1CCCCC1)/c1ccno1	0.0
C(=C/C1CCCCC1)/c1ccno1	1.5